Electron affinities of radicals, calculated (isolated molecules, 298.15 K, ±2 kJ/mol)

radical	anion	electron affinity (kJ/mol)
CSC(C)(C)C[O]	CSC(C)(C)C[O-]	210
NC1CC(B([O])O)CCS1	NC1CC(B([O-])O)CCS1	318